## Proton affinities (computed, isolated molecules, 298.15 K, from a machine-learned potential, ±0.5 kcal/mol)

### O=C(NCBr)OCC1CC1

| ion formed | atom | proton affinity (kcal/mol) |
| --- | --- | --- |
| [OH+]=C(NCBr)OCC1CC1 | O | 204.8 |
| O=C(NCBr)[OH+]CC1CC1 | O | 181.1 |

### O=C(NCBr)OCCO

| ion formed | atom | proton affinity (kcal/mol) |
| --- | --- | --- |
| OCCOC(=[OH+])NCBr | O | 211.2 |
| O=C(NCBr)[OH+]CCO | O | 181.4 |

### O=C(NCBr)OCCl

| ion formed | atom | proton affinity (kcal/mol) |
| --- | --- | --- |
| [OH+]=C(NCBr)OCCl | O | 196.5 |
| O=C(NCBr)[OH+]CCl | O | 172.0 |

### O=C(NCBr)OCF

| ion formed | atom | proton affinity (kcal/mol) |
| --- | --- | --- |
| [OH+]=C(NCBr)OCF | O | 193.7 |
| O=C(NCBr)[OH+]CF | O | 168.8 |

### O=C(NCBr)OCO

| ion formed | atom | proton affinity (kcal/mol) |
| --- | --- | --- |
| OCOC(=[OH+])NCBr | O | 200.3 |

### O=C(NCBr)OCS

| ion formed | atom | proton affinity (kcal/mol) |
| --- | --- | --- |
| [OH+]=C(NCBr)OCS | O | 199.1 |
| O=C(NCBr)OC[SH2+] | S | 186.2 |
| O=C(NCBr)[OH+]CS | O | 177.6 |

### O=C(NCBr)OC[N+](=O)[O-]

| ion formed | atom | proton affinity (kcal/mol) |
| --- | --- | --- |
| O=[N+]([O-])COC(=[OH+])NCBr | O | 191.5 |

### O=C(NCBr)OCc1ccccc1

| ion formed | atom | proton affinity (kcal/mol) |
| --- | --- | --- |
| [OH+]=C(NCBr)OCc1ccccc1 | O | 207.1 |
| O=C(NCBr)[OH+]Cc1ccccc1 | O | 182.3 |